Conformers, computed (isolated molecules, atoms numbered as in the SMILES, hydrogens last, ±0.4 kJ/mol)

**CSC[C@H](F)CC#N**

conformer: shape, energy above the lowest (kJ/mol)
1: C1-S2-C3-C4 -77°; S2-C3-C4-F5 66°; C3-C4-C6-C7 -64°, 0.00
2: C1-S2-C3-C4 75°; S2-C3-C4-F5 -175°; C3-C4-C6-C7 55°, 1.96
3: C1-S2-C3-C4 -78°; S2-C3-C4-F5 67°; C3-C4-C6-C7 -176°, 3.85
4: C1-S2-C3-C4 -179°; S2-C3-C4-F5 -176°; C3-C4-C6-C7 52°, 4.77
5: C1-S2-C3-C4 -79°; S2-C3-C4-F5 -69°; C3-C4-C6-C7 -67°, 6.02

**CSC[C@H](F)CCO**

1: C1-S2-C3-C4 78°; S2-C3-C4-F5 -168°; C3-C4-C6-C7 179°; C4-C6-C7-O8 -74°; C6-C7-O8-H19 49°, 0.00
2: C1-S2-C3-C4 79°; S2-C3-C4-F5 -66°; C3-C4-C6-C7 174°; C4-C6-C7-O8 -77°; C6-C7-O8-H19 55°, 0.73
3: C1-S2-C3-C4 -79°; S2-C3-C4-F5 68°; C3-C4-C6-C7 -173°; C4-C6-C7-O8 63°; C6-C7-O8-H19 71°, 3.24
4: C1-S2-C3-C4 170°; S2-C3-C4-F5 -174°; C3-C4-C6-C7 176°; C4-C6-C7-O8 -75°; C6-C7-O8-H19 52°, 3.24
5: C1-S2-C3-C4 -76°; S2-C3-C4-F5 -66°; C3-C4-C6-C7 176°; C4-C6-C7-O8 -76°; C6-C7-O8-H19 53°, 4.85